# Geometry (calculated, isolated molecules, Å, at the energy minimum)

## C=CCSCC(F)(F)F, C5H7F3S

16
C=CCSCC(F)(F)F
C -0.128 -1.292 -1.853
C -0.932 -1.429 -0.799
C -1.574 -0.277 -0.107
S -0.928 -0.040 1.579
C 0.814 0.232 1.245
C 1.163 1.640 0.832
F 0.548 2.001 -0.303
F 0.847 2.541 1.762
F 2.482 1.742 0.611
H 0.332 -2.148 -2.325
H 0.078 -0.317 -2.275
H -1.118 -2.411 -0.379
H -1.464 0.643 -0.676
H -2.637 -0.457 0.058
H 1.161 -0.446 0.466
H 1.356 0.017 2.163

Rotational constants (GHz): 2.076, 0.942, 0.770

## CC(C)[C@H]([C@H](O)Oc1nc(N)n[nH]1)[C@H](O)c1ccc2onnc2c1, C14H18N6O4

42
CC(C)[C@H]([C@H](O)Oc1nc(N)n[nH]1)[C@H](O)c1ccc2onnc2c1
C 0.631 -2.219 0.991
C 0.211 -1.428 -0.245
C -1.063 -2.013 -0.851
C 0.145 0.088 0.051
C -1.228 0.595 0.449
O -1.150 1.940 0.760
O -1.629 -0.169 1.617
C -2.859 0.104 2.028
N -3.636 1.094 1.631
C -4.760 0.893 2.388
N -5.874 1.686 2.235
N -4.716 -0.129 3.214
N -3.463 -0.639 2.955
C 0.666 0.941 -1.115
O -0.108 0.613 -2.260
C 2.147 0.729 -1.342
C 3.054 1.327 -0.437
C 4.426 1.181 -0.536
C 4.876 0.402 -1.600
O 6.127 0.090 -1.949
N 5.984 -0.746 -3.145
N 4.777 -0.872 -3.417
C 3.999 -0.182 -2.498
C 2.616 -0.036 -2.395
H 1.591 -1.870 1.372
H 0.730 -3.277 0.748
H -0.106 -2.120 1.787
H 1.003 -1.557 -0.986
H -0.882 -3.048 -1.143
H -1.377 -1.462 -1.735
H -1.881 -2.017 -0.131
H 0.796 0.307 0.903
H -1.981 0.411 -0.318
H -2.061 2.228 0.922
H -6.499 1.646 3.023
H -5.655 2.627 1.956
H -3.122 -1.452 3.431
H 0.510 1.988 -0.850
H 0.064 1.272 -2.936
H 2.651 1.930 0.367
H 5.105 1.647 0.160
H 1.941 -0.499 -3.100

Rotational constants (GHz): 0.746, 0.093, 0.091

## C1CC[C@]23CC[C@H]2N[C@H]3C1, C9H15N

25
C1CC[C@]23CC[C@H]2N[C@H]3C1
C -1.674 1.478 0.531
C -0.283 2.049 0.194
C 0.468 1.274 -0.907
C 0.475 -0.151 -0.428
C 1.451 -0.469 0.750
C 2.022 -1.675 -0.036
C 0.829 -1.580 -0.979
N -0.413 -2.065 -0.281
C -0.934 -0.676 -0.245
C -1.672 -0.021 0.893
H -2.329 1.620 -0.333
H -2.106 2.060 1.346
H -0.392 3.096 -0.094
H 0.331 2.037 1.099
H 1.470 1.686 -1.042
H -0.063 1.363 -1.859
H 2.163 0.329 0.955
H 0.955 -0.749 1.677
H 2.136 -2.616 0.498
H 2.953 -1.416 -0.541
H 0.913 -1.851 -2.031
H -0.975 -2.693 -0.839
H -1.480 -0.453 -1.174
H -1.150 -0.193 1.836
H -2.695 -0.383 1.008

Rotational constants (GHz): 2.406, 1.262, 1.030